Conformers (calculated, gas phase, atoms numbered as in the SMILES, hydrogens last, machine-learned potential, ±0.1 kcal/mol):

CC(C)c1ccc(N)o1

| conformer | shape | energy above the lowest (kcal/mol) |
| --- | --- | --- |
| 1 | C1-C2-C4-C5 117°; C6-C7-N8-H19 -20° | 0.00 |
| 2 | C1-C2-C4-C5 -61°; C6-C7-N8-H19 20° | 1.45 |

CC(C)c1ccc(Oc2ccccc2)o1

| conformer | shape | energy above the lowest (kcal/mol) |
| --- | --- | --- |
| 1 | C1-C2-C4-C5 120°; C6-C7-O8-C9 111°; C7-O8-C9-C10 -12° | 0.00 |
| 2 | C1-C2-C4-C5 7°; C6-C7-O8-C9 12°; C7-O8-C9-C10 -111° | 1.07 |
| 3 | C1-C2-C4-C5 118°; C6-C7-O8-C9 5°; C7-O8-C9-C10 76° | 1.37 |
| 4 | C1-C2-C4-C5 61°; C6-C7-O8-C9 6°; C7-O8-C9-C10 -106° | 2.86 |

CC(C)c1ccc([S@@](C)=O)o1

| conformer | shape | energy above the lowest (kcal/mol) |
| --- | --- | --- |
| 1 | C1-C2-C4-C5 5°; C6-C7-S8-C9 135° | 0.00 |
| 2 | C1-C2-C4-C5 118°; C6-C7-S8-C9 -116° | 0.11 |
| 3 | C1-C2-C4-C5 113°; C6-C7-S8-C9 133° | 0.23 |
| 4 | C1-C2-C4-C5 115°; C6-C7-S8-C9 -119° | 0.39 |

CC(C)c1ccc(S)o1

| conformer | shape | energy above the lowest (kcal/mol) |
| --- | --- | --- |
| 1 | C1-C2-C4-C5 -4°; C6-C7-S8-H19 107° | 0.00 |
| 2 | C1-C2-C4-C5 -118°; C6-C7-S8-H19 -180° | 2.31 |
| 3 | C1-C2-C4-C5 118°; C6-C7-S8-H19 3° | 2.43 |
| 4 | C1-C2-C4-C5 62°; C6-C7-S8-H19 0° | 3.75 |